Proton affinities (calculated, isolated molecules, 298.15 K, ±0.02 eV)

CN(C)c1ncc(C(N)=O)cn1:

{"ion_formed": "CN(C)c1ncc(C(N)=O)c[nH+]1", "atom": "N", "proton_affinity_ev": 9.689}
{"ion_formed": "CN(C)c1ncc(C(N)=[OH+])cn1", "atom": "O", "proton_affinity_ev": 9.430}
{"ion_formed": "C[NH+](C)c1ncc(C(N)=O)cn1", "atom": "N", "proton_affinity_ev": 9.325}

CN(C)c1ncc(C=O)cn1:

{"ion_formed": "CN(C)c1ncc(C=O)c[nH+]1", "atom": "N", "proton_affinity_ev": 9.501}
{"ion_formed": "CN(C)c1ncc(C=[OH+])cn1", "atom": "O", "proton_affinity_ev": 9.289}
{"ion_formed": "C[NH+](C)c1ncc(C=O)cn1", "atom": "N", "proton_affinity_ev": 9.160}